**Conformers (calculated, isolated molecules, atoms numbered as in the SMILES, hydrogens last, from a machine-learned potential, ±0.1 kcal/mol)**

C1CCC(/N=N/[C@H]2CS[C@H]3CCSC[C@@H]3C2)C1

conformer	shape	energy above the lowest (kcal/mol)
1	C3-C4-N5-N6 124°; N5-N6-C7-C8 129°	0.00
2	C3-C4-N5-N6 119°; N5-N6-C7-C8 125°	0.02
3	C3-C4-N5-N6 -13°; N5-N6-C7-C8 119°	0.55
4	C3-C4-N5-N6 123°; N5-N6-C7-C8 -3°	0.85
5	C3-C4-N5-N6 -59°; N5-N6-C7-C8 130°	2.02

CC(=O)NC1C=C1

conformer	shape	energy above the lowest (kcal/mol)
1	C1-C2-N4-C5 178°; C2-N4-C5-C6 -135°	0.00
2	C1-C2-N4-C5 -177°; C2-N4-C5-C6 -171°	0.26
3	C1-C2-N4-C5 -2°; C2-N4-C5-C6 -91°	1.40